## Geometry and vibrations (calculated, isolated molecules, Å, at the energy minimum)

### NCc1cnoc1/C=N\O, C5H7N3O2

17
NCc1cnoc1/C=N\O
C -0.4364 -1.1456 1.9114
H -1.0477 -0.9697 2.7818
H -1.5386 1.2279 1.4682
H -2.3030 0.4868 -0.7067
H 1.7094 2.0138 -1.7839
H 1.5233 -1.8106 -1.7758
O 0.8619 -2.2126 0.5928
C -0.8669 1.0689 0.6245
O 1.3418 1.3339 -1.2134
N -1.6328 1.2374 -0.6039
N 0.1902 -2.2868 1.7956
C 0.6280 -1.0039 0.0217
C -0.2105 -0.2694 0.8150
N 1.6343 0.1647 -1.9145
H -0.1188 1.8564 0.6616
H -1.0086 1.1931 -1.3979
C 1.2746 -0.8843 -1.2764

Vibrational wavenumbers, cm⁻¹: 43, 124, 156, 182, 201, 270, 317, 364, 418, 448, 550, 587, 646, 667, 734, 844, 879, 899, 903, 912, 945, 954, 972, 1110, 1141, 1178, 1221, 1233, 1336, 1356, 1393, 1397, 1424, 1493, 1495, 1645, 1658, 1699, 3064, 3124, 3200, 3242, 3508, 3596, 3829
Zero-point energy: 343 kJ/mol
Entropy at 298.15 K (vibrations below 60 cm^-1 counted as 60): 393.0 J/(mol K)
Rotational constants (GHz): 1.923, 1.257, 0.840

### NCc1cnon1, C3H5N3O

12
NCc1cnon1
H -0.6682 1.7187 -0.1318
N -1.5759 0.0057 -0.8636
H -2.2976 0.5582 -1.3048
O 2.4239 -0.7895 0.8798
C 0.5944 0.0570 0.1789
H 0.1346 1.1204 -1.5793
C -0.3754 0.8132 -0.6636
H -0.5606 -0.8315 1.9087
N 1.8603 -0.0335 -0.1134
H -1.3771 -0.7690 -1.4827
N 1.4817 -1.1788 1.7941
C 0.3599 -0.6710 1.3777

Vibrational wavenumbers, cm⁻¹: 60, 171, 253, 319, 450, 637, 651, 719, 858, 883, 892, 916, 985, 1010, 1045, 1087, 1187, 1198, 1312, 1408, 1454, 1474, 1512, 1617, 1666, 3034, 3086, 3284, 3512, 3601
Zero-point energy: 241 kJ/mol
Entropy at 298.15 K (vibrations below 60 cm^-1 counted as 60): 332.9 J/(mol K)
Rotational constants (GHz): 7.414, 1.953, 1.642

### NCc1cnsc1, C4H6N2S

13
NCc1cnsc1
N -1.6460 0.5879 1.9700
H 0.1483 -0.6909 -2.7604
C 0.6504 0.1226 -0.9517
H -0.2122 -1.6497 -1.4959
H 0.6956 1.1219 -1.3875
N -0.2068 -0.6895 -1.8140
C -1.2912 0.5417 0.7017
C 0.0635 0.2095 0.4240
H -2.0325 0.7455 -0.0572
H 1.7622 -0.2777 1.7398
S -0.3402 0.2239 2.9035
C 0.7282 -0.0058 1.6018
H 1.6808 -0.2394 -0.8740

Vibrational wavenumbers, cm⁻¹: 54, 156, 248, 299, 404, 500, 579, 659, 707, 798, 798, 852, 868, 916, 976, 993, 1070, 1157, 1186, 1246, 1304, 1377, 1416, 1436, 1517, 1584, 1659, 3001, 3064, 3213, 3239, 3505, 3594
Zero-point energy: 265 kJ/mol
Entropy at 298.15 K (vibrations below 60 cm^-1 counted as 60): 344.1 J/(mol K)
Rotational constants (GHz): 6.247, 1.435, 1.231

### NCc1n[nH]c(CSc2cnnc(C(F)(F)F)c2)c1CO, C11H12F3N5OS

33
NCc1n[nH]c(CSc2cnnc(C(F)(F)F)c2)c1CO
N 1.2236 0.4576 1.9153
C -0.7709 -1.2733 -0.6668
C -1.9719 2.0125 1.0815
C 0.6716 -3.1511 -0.5678
H -2.6849 1.4333 1.6675
H -1.4035 -0.5028 -0.2489
H 1.2290 -3.9224 -0.0571
H 1.7529 3.8746 0.2555
O -2.3075 1.8100 -0.2802
H 0.1602 4.3529 0.8508
F 2.4934 -3.3425 -3.4450
H -1.9297 -0.7108 2.0468
C -0.8981 -0.7866 2.3845
C 0.7089 -3.0364 -1.9472
C 0.6140 2.2840 1.0464
H -1.6684 2.3422 -0.7832
C 0.7043 3.5771 0.3108
C -0.5722 1.5874 1.3820
H -0.9131 -0.8759 3.4717
N 1.6998 1.5912 1.3675
C -0.1291 0.4018 1.9259
F 0.7729 -4.6096 -3.6933
H 1.8629 -0.2669 2.1887
H 0.6064 2.7832 -1.5713
H -2.1063 3.0620 1.3612
F 2.1082 -4.9220 -2.0332
N 0.0594 3.4215 -1.0052
C 1.5262 -3.9848 -2.7934
N 0.0715 -2.1022 -2.6463
H 0.0490 4.3074 -1.4941
C -0.1047 -2.2260 0.1142
N -0.6708 -1.2180 -1.9965
S -0.1830 -2.3673 1.8591

Vibrational wavenumbers, cm⁻¹: 9, 21, 35, 40, 86, 87, 115, 119, 132, 143, 175, 197, 212, 234, 248, 265, 290, 316, 339, 371, 405, 428, 438, 442, 474, 498, 520, 543, 588, 601, 646, 681, 689, 715, 734, 741, 748, 767, 775, 810, 855, 898, 898, 917, 957, 961, 1006, 1030, 1042, 1062, 1084, 1096, 1131, 1151, 1155, 1174, 1197, 1200, 1218, 1232, 1238, 1252, 1284, 1303, 1325, 1336, 1382, 1409, 1417, 1451, 1458, 1474, 1480, 1506, 1517, 1522, 1537, 1563, 1615, 1635, 1656, 3014, 3039, 3058, 3085, 3088, 3115, 3206, 3211, 3489, 3577, 3608, 3664
Zero-point energy: 637 kJ/mol
Entropy at 298.15 K (vibrations below 60 cm^-1 counted as 60): 601.3 J/(mol K)
Rotational constants (GHz): 0.476, 0.157, 0.142

### NCc1n[nH]c2c(NN)cccc12, C8H11N5

24
NCc1n[nH]c2c(NN)cccc12
C -1.3663 -1.5127 -0.1821
H 3.3386 -1.9341 -0.0054
C 1.4722 -1.2181 0.0631
C 0.8789 -2.4480 -0.1534
H 3.6617 -0.0035 -1.1973
H -2.5257 3.2889 1.0920
C -1.2845 1.0848 0.1470
C -0.5200 -2.5966 -0.2641
N 0.8448 1.2108 0.3374
H 1.7438 1.6531 0.3451
H -3.2713 1.0350 0.8939
N -0.2957 1.9394 0.3275
H -0.9232 -3.5869 -0.4214
C 0.6068 -0.1106 0.1329
C -0.7853 -0.2475 0.0130
N -2.9317 2.9695 0.2213
N 3.4293 0.0954 -0.2139
H -3.1606 1.1970 -0.8381
C -2.7153 1.5368 0.0992
H 1.5082 -3.3269 -0.2243
H 4.2823 0.2633 0.2998
H -2.4023 3.4440 -0.4996
N 2.8519 -1.1004 0.2962
H -2.4366 -1.6327 -0.2687

Vibrational wavenumbers, cm⁻¹: 37, 91, 116, 138, 180, 220, 227, 263, 311, 318, 332, 402, 487, 499, 557, 575, 606, 634, 679, 686, 735, 747, 772, 795, 880, 895, 911, 949, 965, 978, 1024, 1073, 1108, 1136, 1155, 1173, 1192, 1209, 1293, 1298, 1316, 1341, 1386, 1398, 1426, 1428, 1458, 1490, 1505, 1540, 1558, 1636, 1673, 1678, 1683, 3036, 3070, 3165, 3190, 3206, 3450, 3500, 3516, 3573, 3582, 3694
Zero-point energy: 521 kJ/mol
Entropy at 298.15 K (vibrations below 60 cm^-1 counted as 60): 442.3 J/(mol K)
Rotational constants (GHz): 1.474, 0.581, 0.422

### NCc1n[nH]nc1NC(=O)c1ccc2ccccc2c1, C14H13N5O

33
NCc1n[nH]nc1NC(=O)c1ccc2ccccc2c1
H 2.6746 3.0189 -1.0828
H -3.4220 -0.4197 -1.0242
C 4.8122 -1.3337 -1.2398
C 4.4961 1.0541 -1.4195
H 0.9561 -1.5076 -0.0187
H -0.4949 -1.1471 1.4841
N -3.9189 -1.3954 3.0182
H 4.8687 2.0415 -1.6581
N -1.2417 -0.6244 1.0599
O -1.7184 1.3714 0.0861
H 5.4588 -2.1929 -1.3471
H -4.3177 -1.7364 3.8730
H -5.0596 -0.9103 -0.6212
C 1.3285 -0.5102 -0.2171
N -2.6109 -1.2660 2.8669
H 3.1398 -2.4790 -0.5706
C 3.5213 -1.4944 -0.8074
C 3.1594 0.9184 -0.9735
C 2.2958 2.0353 -0.8389
C -0.9086 0.5025 0.3517
H -5.4107 1.2875 0.2557
N -4.6664 -1.0801 1.9769
C 1.0055 1.8778 -0.4148
H -3.8915 1.7161 -0.1551
N -4.6690 1.1210 -0.4119
C -3.7867 -0.7099 1.0428
H 0.3345 2.7189 -0.3228
C -4.2348 -0.2674 -0.3166
C 2.6662 -0.3742 -0.6617
C 5.3040 -0.0461 -1.5495
H 6.3226 0.0682 -1.8920
C 0.5140 0.5900 -0.0877
C -2.5061 -0.8271 1.6156

Vibrational wavenumbers, cm⁻¹: 22, 35, 56, 83, 105, 120, 147, 168, 184, 220, 260, 268, 312, 355, 372, 396, 438, 443, 464, 481, 490, 507, 516, 523, 602, 633, 642, 676, 709, 736, 766, 772, 784, 787, 789, 842, 853, 880, 888, 917, 928, 939, 975, 976, 996, 998, 1001, 1038, 1107, 1117, 1143, 1152, 1161, 1172, 1199, 1212, 1228, 1260, 1282, 1288, 1301, 1357, 1380, 1382, 1395, 1409, 1422, 1462, 1472, 1488, 1497, 1514, 1549, 1563, 1593, 1621, 1644, 1662, 1678, 1744, 3068, 3118, 3170, 3176, 3180, 3183, 3195, 3208, 3215, 3502, 3589, 3634, 3685
Zero-point energy: 685 kJ/mol
Entropy at 298.15 K (vibrations below 60 cm^-1 counted as 60): 539.5 J/(mol K)
Rotational constants (GHz): 0.928, 0.149, 0.136